# Geometry and vibrations of CO[C@]1(CO)CS[C@@](C(C)=O)(C(F)F)O1, C8H12F2O4S, computed (gas phase, Å, at the energy minimum)

27
CO[C@]1(CO)CS[C@@](C(C)=O)(C(F)F)O1 C8H12F2O4S
C -0.595 2.331 0.789
O -0.079 1.768 -0.412
C 0.773 0.664 -0.236
C 1.981 1.025 0.614
O 2.690 2.101 0.038
C 1.157 0.188 -1.630
S -0.162 -0.939 -2.117
C -0.366 -1.429 -0.376
C -1.862 -1.700 -0.185
C -2.696 -0.586 0.366
O -2.301 -2.776 -0.520
C 0.433 -2.689 -0.056
F 0.265 -2.999 1.252
F 1.755 -2.448 -0.240
O 0.100 -0.384 0.441
H 0.147 2.955 1.291
H -0.934 1.554 1.473
H -1.438 2.950 0.497
H 1.655 1.247 1.633
H 2.652 0.171 0.654
H 2.049 2.778 -0.194
H 2.114 -0.326 -1.611
H 1.189 1.023 -2.322
H -2.491 0.334 -0.180
H -3.743 -0.858 0.289
H -2.426 -0.419 1.408
H 0.131 -3.536 -0.665

Vibrational wavenumbers, cm⁻¹: 50, 54, 84, 94, 116, 144, 150, 159, 181, 193, 206, 213, 256, 313, 325, 337, 350, 369, 400, 401, 460, 544, 549, 572, 590, 613, 661, 766, 794, 835, 900, 922, 934, 953, 1028, 1052, 1061, 1077, 1095, 1118, 1135, 1155, 1178, 1187, 1193, 1213, 1248, 1273, 1281, 1330, 1364, 1378, 1395, 1405, 1432, 1469, 1472, 1476, 1479, 1507, 1521, 1531, 1776, 3029, 3043, 3052, 3103, 3110, 3127, 3132, 3150, 3155, 3171, 3174, 3817
Zero-point energy: 541 kJ/mol
Entropy at 298.15 K (vibrations below 60 cm^-1 counted as 60): 527.1 J/(mol K)
Rotational constants (GHz): 0.778, 0.464, 0.397